**Calculated conformers (gas phase, atoms numbered as in the SMILES, hydrogens last, ±0.4 kJ/mol)**

**NNc1cocn1**

conformer  shape                               relative energy (kJ/mol)
1          H8-N1-N2-C3 33°; N1-N2-C3-C4 22°    0.00
2          H8-N1-N2-C3 -90°; N1-N2-C3-C4 -19°  2.00
3          H8-N1-N2-C3 83°; N1-N2-C3-C4 143°   5.45

**NNc1conc1S(N)(=O)=O**

conformer  shape                                                                                                    relative energy (kJ/mol)
1          H12-N1-N2-C3 -94°; N1-N2-C3-C4 -18°; N6-C7-S8-N9 25°; C7-S8-N9-H16 63°                                   0.00
2          H12-N1-N2-C3 82°; N1-N2-C3-C4 -19°; N6-C7-S8-N9 26°; C7-S8-N9-H16 -68°                                   3.67
3          H12-N1-N2-C3 -31°; N1-N2-C3-C4 145°; N6-C7-S8-N9 12°; C7-S8-N9-H16 66°                                   7.28
4          H12-N1-N2-C3 82°; N1-N2-C3-C4 -20°; N6-C7-S8-N9 31°; C7-S8-N9-H16 106°; hydrogen bond N2-H···O11 2.27 Å  10.84

**NNc1conn1**

conformer  shape                               relative energy (kJ/mol)
1          H8-N1-N2-C3 91°; N1-N2-C3-C4 22°    0.00
2          H8-N1-N2-C3 34°; N1-N2-C3-C4 24°    1.36
3          H8-N1-N2-C3 -30°; N1-N2-C3-C4 157°  4.70

**NNc1cscc1C(=O)O**

conformer  shape                                                                                                      relative energy (kJ/mol)
1          H11-N1-N2-C3 -38°; N1-N2-C3-C4 -20°; C6-C7-C8-O9 173°; C7-C8-O10-H16 179°; hydrogen bond N2-H···O9 2.10 Å  0.00
2          H11-N1-N2-C3 -95°; N1-N2-C3-C4 -20°; C6-C7-C8-O9 173°; C7-C8-O10-H16 179°; hydrogen bond N2-H···O9 2.08 Å  1.15
3          H11-N1-N2-C3 -37°; N1-N2-C3-C4 -20°; C6-C7-C8-O9 -5°; C7-C8-O10-H16 -180°                                  8.57
4          H11-N1-N2-C3 93°; N1-N2-C3-C4 19°; C6-C7-C8-O9 5°; C7-C8-O10-H16 179°                                      11.65
5          H11-N1-N2-C3 83°; N1-N2-C3-C4 121°; C6-C7-C8-O9 179°; C7-C8-O10-H16 179°; hydrogen bond N1-H···O9 2.08 Å   17.37